Conformers (calculated, isolated molecules, atoms numbered as in the SMILES, hydrogens last, ±0.4 kJ/mol):

**C=CO[C@H](/C=C/N)OC(C)=O**

conformer: shape, ΔE (kJ/mol)
- 1: C1-C2-O3-C4 0°; C2-O3-C4-C5 -166°; O3-C4-C5-C6 133°; C5-C6-N7-H18 153°; O3-C4-O8-C9 -140°, 0.0
- 2: C1-C2-O3-C4 -2°; C2-O3-C4-C5 -165°; O3-C4-C5-C6 2°; C5-C6-N7-H18 19°; O3-C4-O8-C9 -144°, 5.7
- 3: C1-C2-O3-C4 -166°; C2-O3-C4-C5 -164°; O3-C4-C5-C6 3°; C5-C6-N7-H18 -152°; O3-C4-O8-C9 -99°, 6.2
- 4: C1-C2-O3-C4 1°; C2-O3-C4-C5 -164°; O3-C4-C5-C6 -119°; C5-C6-N7-H18 -151°; O3-C4-O8-C9 -129°, 6.5
- 5: C1-C2-O3-C4 -165°; C2-O3-C4-C5 -162°; O3-C4-C5-C6 -122°; C5-C6-N7-H18 -19°; O3-C4-O8-C9 -101°, 7.4

**O=C(CCCl)NCCCO**

- 1: O1-C2-C3-C4 56°; C2-C3-C4-Cl5 68°; O1-C2-N6-C7 0°; C2-N6-C7-C8 -91°; N6-C7-C8-C9 62°; hydrogen bond O10-H···O1 1.94 Å, 0.0
- 2: O1-C2-C3-C4 56°; C2-C3-C4-Cl5 68°; O1-C2-N6-C7 -4°; C2-N6-C7-C8 94°; N6-C7-C8-C9 -61°; hydrogen bond O10-H···O1 1.93 Å, 2.6
- 3: O1-C2-C3-C4 56°; C2-C3-C4-Cl5 67°; O1-C2-N6-C7 -13°; C2-N6-C7-C8 -83°; N6-C7-C8-C9 -70°; hydrogen bond N6-H···O10 2.28 Å, 10.0
- 4: O1-C2-C3-C4 20°; C2-C3-C4-Cl5 -180°; O1-C2-N6-C7 3°; C2-N6-C7-C8 137°; N6-C7-C8-C9 71°; hydrogen bond N6-H···O10 2.10 Å, 16.9

**N#Cc1ccc([C@H](CC=O)CC(N)=O)cc1**

- 1: C5-C6-C7-C8 43°; C6-C7-C8-C9 164°; C7-C8-C9-O10 -2°; C6-C7-C11-C12 58°; C7-C11-C12-N13 -122°, 0.0
- 2: C5-C6-C7-C8 87°; C6-C7-C8-C9 -65°; C7-C8-C9-O10 -81°; C6-C7-C11-C12 -172°; C7-C11-C12-N13 -107°; hydrogen bond N13-H···O10 2.24 Å, 2.4
- 3: C5-C6-C7-C8 51°; C6-C7-C8-C9 69°; C7-C8-C9-O10 7°; C6-C7-C11-C12 62°; C7-C11-C12-N13 -123°, 3.4
- 4: C5-C6-C7-C8 54°; C6-C7-C8-C9 167°; C7-C8-C9-O10 -1°; C6-C7-C11-C12 -64°; C7-C11-C12-N13 155°, 4.3
- 5: C5-C6-C7-C8 -117°; C6-C7-C8-C9 179°; C7-C8-C9-O10 104°; C6-C7-C11-C12 -160°; C7-C11-C12-N13 -155°, 5.7

**COC[C@H]1N[C@H]1OC(F)(F)F**

- 1: C1-O2-C3-C4 -178°; O2-C3-C4-N5 91°; N5-C6-O7-C8 -94°; C6-O7-C8-F9 -63°, 0.0
- 2: C1-O2-C3-C4 176°; O2-C3-C4-N5 -172°; N5-C6-O7-C8 166°; C6-O7-C8-F9 -62°, 1.0
- 3: C1-O2-C3-C4 -74°; O2-C3-C4-N5 93°; N5-C6-O7-C8 -93°; C6-O7-C8-F9 -64°, 1.2
- 4: C1-O2-C3-C4 179°; O2-C3-C4-N5 74°; N5-C6-O7-C8 166°; C6-O7-C8-F9 179°, 5.7
- 5: C1-O2-C3-C4 -178°; O2-C3-C4-N5 -15°; N5-C6-O7-C8 169°; C6-O7-C8-F9 -60°; hydrogen bond N5-H···O2 2.16 Å, 8.8

19
COC[C@H]1N[C@H]1OC(F)(F)F conformer 1, 0.0 kJ/mol
C -0.6426 -3.2619 -0.6033
O -0.6323 -2.2523 0.3798
C -0.5932 -0.9704 -0.2033
C -0.5400 0.0274 0.9085
N 0.8109 0.4206 1.3566
C -0.0298 1.3850 0.6960
O 0.3488 1.7301 -0.6174
C 1.1280 2.8220 -0.7084
F 0.5000 3.9222 -0.2716
F 1.4380 2.9997 -1.9782
F 2.2514 2.7185 -0.0027
H -0.6597 -4.2164 -0.0863
H 0.2511 -3.2073 -1.2314
H -1.5268 -3.1814 -1.2429
H 0.2869 -0.8572 -0.8419
H -1.4893 -0.8038 -0.8145
H -1.3115 -0.0875 1.6594
H 0.8517 0.5949 2.3529
H -0.4415 2.2178 1.2487

19
COC[C@H]1N[C@H]1OC(F)(F)F conformer 2, 1.0 kJ/mol
C -2.1703 -1.5584 -1.0345
O -1.6809 -0.3375 -0.5291
C -0.8792 -0.5420 0.6090
C -0.3304 0.7870 1.0268
N 0.6781 0.7257 2.1013
C 1.0771 1.1693 0.8013
O 1.9824 0.2718 0.1939
C 2.1619 0.4563 -1.1245
F 1.0422 0.2828 -1.8262
F 3.0583 -0.4190 -1.5410
F 2.6105 1.6854 -1.4095
H -2.7914 -1.3282 -1.8947
H -2.7711 -2.0828 -0.2851
H -1.3492 -2.2105 -1.3455
H -1.4750 -0.9627 1.4281
H -0.0595 -1.2363 0.3999
H -1.0520 1.5946 1.0419
H 0.6051 1.4999 2.7471
H 1.3434 2.2046 0.6409

19
COC[C@H]1N[C@H]1OC(F)(F)F conformer 3, 1.2 kJ/mol
C 0.5240 1.9338 -2.1579
O 0.2176 2.4501 -0.8775
C 0.2932 1.4765 0.1382
C -0.8632 0.5159 0.1012
N -0.6602 -0.7383 -0.6627
C -0.7879 -0.7865 0.7717
O 0.3960 -1.0688 1.4811
C 0.5897 -2.3706 1.7584
F -0.3588 -2.8548 2.5711
F 1.7549 -2.4909 2.3638
F 0.5891 -3.1379 0.6711
H 0.5661 2.7815 -2.8351
H -0.2332 1.2293 -2.5060
H 1.4909 1.4240 -2.1500
H 1.2301 0.9164 0.0759
H 0.2726 2.0229 1.0806
H -1.8409 0.9807 0.0601
H -1.5132 -1.0575 -1.1062
H -1.6669 -1.2258 1.2223

19
COC[C@H]1N[C@H]1OC(F)(F)F conformer 4, 5.7 kJ/mol
C 2.9185 -0.6709 -0.8504
O 1.5731 -0.8784 -1.2165
C 0.7128 -0.0045 -0.5205
C -0.6836 -0.2790 -0.9778
N -1.3758 -1.5064 -0.5188
C -1.8138 -0.2343 -0.0283
O -1.5432 0.0050 1.3426
C -1.6890 1.2821 1.7330
F -1.4190 1.3517 3.0217
F -0.8647 2.1110 1.0834
F -2.9276 1.7380 1.5330
H 3.2368 0.3507 -1.0778
H 3.5203 -1.3699 -1.4227
H 3.0690 -0.8541 0.2178
H 0.9750 1.0385 -0.7339
H 0.8055 -0.1594 0.5596
H -0.8824 -0.0414 -2.0140
H -0.8085 -1.9676 0.1857
H -2.8035 0.0892 -0.3163

**COC[C@H]1N[C@@H]1OC(F)(F)F**

- 1: C1-O2-C3-C4 179°; O2-C3-C4-N5 -37°; N5-C6-O7-C8 92°; C6-O7-C8-F9 63°, 0.0
- 2: C1-O2-C3-C4 179°; O2-C3-C4-N5 -38°; N5-C6-O7-C8 -159°; C6-O7-C8-F9 62°, 0.6
- 3: C1-O2-C3-C4 -177°; O2-C3-C4-N5 -159°; N5-C6-O7-C8 -159°; C6-O7-C8-F9 -57°, 8.8
- 4: C1-O2-C3-C4 -179°; O2-C3-C4-N5 86°; N5-C6-O7-C8 -162°; C6-O7-C8-F9 61°, 9.6
- 5: C1-O2-C3-C4 -72°; O2-C3-C4-N5 90°; N5-C6-O7-C8 -161°; C6-O7-C8-F9 -178°, 10.5

19
COC[C@H]1N[C@@H]1OC(F)(F)F conformer 1, 0.0 kJ/mol
C 2.9077 -0.4390 1.0715
O 1.5828 -0.1002 0.7238
C 0.7170 -1.2051 0.8307
C -0.6741 -0.7639 0.4783
N -1.1506 0.5721 0.8794
C -0.8913 0.2858 -0.5143
O -2.0313 0.1508 -1.3311
C -2.4271 1.2829 -1.9371
F -1.5003 1.7483 -2.7863
F -3.5213 1.0181 -2.6266
F -2.6891 2.2681 -1.0818
H 2.9585 -0.8130 2.0977
H 3.3068 -1.2015 0.3976
H 3.5044 0.4639 0.9877
H 0.7324 -1.5972 1.8550
H 1.0333 -2.0100 0.1568
H -1.4342 -1.5294 0.5592
H -0.3719 1.1121 1.2435
H -0.0518 0.7571 -1.0043

19
COC[C@H]1N[C@@H]1OC(F)(F)F conformer 2, 0.6 kJ/mol
C 1.3990 -2.6503 0.4504
O 1.0795 -1.2762 0.4208
C -0.2330 -1.0365 0.8715
C -0.4942 0.4407 0.8283
N 0.5728 1.3920 1.1868
C 0.1585 1.2841 -0.1819
O -0.4910 2.4544 -0.6417
C -1.2776 2.2661 -1.7085
F -2.2813 1.4130 -1.4679
F -1.7975 3.4288 -2.0528
F -0.6093 1.7757 -2.7605
H 0.7194 -3.2233 -0.1856
H 2.4133 -2.7542 0.0781
H 1.3442 -3.0427 1.4693
H -0.9593 -1.5586 0.2375
H -0.3528 -1.4070 1.8970
H -1.4720 0.7484 1.1725
H 1.4503 0.8942 1.2943
H 0.8310 0.8515 -0.9073

19
COC[C@H]1N[C@@H]1OC(F)(F)F conformer 3, 8.8 kJ/mol
C -1.9152 1.0680 2.2138
O -0.9753 0.9102 1.1753
C -0.1436 -0.2017 1.4000
C 0.8726 -0.2528 0.3043
N 1.4949 -1.5784 0.0905
C 0.6342 -1.0294 -0.9213
O 1.3089 -0.6250 -2.0959
C 0.6478 0.2671 -2.8574
F -0.5517 -0.1829 -3.2346
F 1.3710 0.4911 -3.9388
F 0.4501 1.4274 -2.2337
H -1.4164 1.2336 3.1732
H -2.5238 1.9334 1.9715
H -2.5589 0.1874 2.3007
H 0.3599 -0.1167 2.3711
H -0.7221 -1.1331 1.4077
H 1.4994 0.6210 0.1886
H 2.4604 -1.4687 -0.1978
H -0.2924 -1.5505 -1.1171

19
COC[C@H]1N[C@@H]1OC(F)(F)F conformer 4, 9.6 kJ/mol
C -1.6636 -2.9514 -0.6723
O -0.4901 -2.1761 -0.5855
C -0.7774 -0.8501 -0.2129
C 0.5063 -0.0907 -0.1706
N 0.9652 0.4948 -1.4494
C 0.5553 1.3646 -0.3864
O 1.6098 2.0765 0.2353
C 1.3176 2.5809 1.4462
F 1.0074 1.6339 2.3351
F 0.2823 3.4245 1.4066
F 2.3750 3.2347 1.8844
H -2.3486 -2.5445 -1.4220
H -1.3683 -3.9546 -0.9637
H -2.1813 -2.9930 0.2909
H -1.4553 -0.3843 -0.9378
H -1.2580 -0.8286 0.7738
H 1.2675 -0.4844 0.4900
H 1.9770 0.4740 -1.5037
H -0.3209 1.9739 -0.5581

**CC(=O)C[C@H]1O[C@@H]1C1CCC1**

- 1: C1-C2-C4-C5 -84°; C2-C4-C5-O6 76°; O6-C7-C8-C9 -41°, 0.0
- 2: C1-C2-C4-C5 -178°; C2-C4-C5-O6 -162°; O6-C7-C8-C9 -40°, 0.8
- 3: C1-C2-C4-C5 95°; C2-C4-C5-O6 -37°; O6-C7-C8-C9 -40°, 1.0
- 4: C1-C2-C4-C5 -178°; C2-C4-C5-O6 -161°; O6-C7-C8-C9 88°, 3.9